## Reaction energies, computed (gas phase, 298.15 K, machine-learned potential, ±0.6 kcal/mol)

reaction: type, heat of reaction (kcal/mol), ΔG (kcal/mol)
CN1CCN(F)CC1 + ClCl -> CN1CCN(F)C(Cl)C1 + Cl: chlorination of a saturated carbon, -29.6, -29.2
CN1CCN(F)CC1 + ClCl -> FN1CCN(CCl)CC1 + Cl: chlorination of a saturated carbon, -33.4, -33.0
C#Cc1cc(CO)no1 + [H][H] -> C=Cc1cc(CO)no1: hydrogenation of the C#C bond to C=C, -45.1, -36.1
C#Cc1cc(CO)no1 + O[N+](=O)[O-] -> C#Cc1onc(CO)c1[N+](=O)[O-] + O: nitration of the aromatic ring with nitric acid, -23.9, -21.8
Brc1ccon1 + O[N+](=O)[O-] -> O=[N+]([O-])c1conc1Br + O: nitration of the aromatic ring with nitric acid, -20.4, -19.1
Brc1ccon1 + O[N+](=O)[O-] -> O=[N+]([O-])c1cc(Br)no1 + O: nitration of the aromatic ring with nitric acid, -19.5, -18.4
CSCC(C)NC(C)=O + O -> CC(=O)O + CSCC(C)N: hydrolysis of the C(=O)-N bond, 5.2, 3.7
CSCC(C)NC(C)=O + ClCl -> CSC(Cl)C(C)NC(C)=O + Cl: chlorination of a saturated carbon, -30.1, -29.7